Computed proton affinities (gas phase, 298.15 K, ±2 kJ/mol)

**CC(=NO)c1ccc(C)cc1**

ion formed: atom, proton affinity (kJ/mol)
- CC(=[NH+]O)c1ccc(C)cc1: N, 904.9
- CC(=N[OH2+])c1ccc(C)cc1: O, 792.7

**CC(=NO)c1ccc(N)cc1**

- CC(=[NH+]O)c1ccc(N)cc1: N, 932.0
- CC(=NO)c1ccc([NH3+])cc1: N, 881.7
- CC(=N[OH2+])c1ccc(N)cc1: O, 810.1

**CC(=NO)c1ccccc1**

- CC(=[NH+]O)c1ccccc1: N, 892.6
- CC(=N[OH2+])c1ccccc1: O, 783.5

**CC(=NO)c1ccco1**

- CC(=[NH+]O)c1ccco1: N, 898.4
- CC(=N[OH2+])c1ccco1: O, 795.5